Computed bonds broken and formed (isolated molecules, 298.15 K, bond dissociation enthalpies in kcal/mol, ±0.6 kcal/mol):

C=C(Oc1ccccc1)C1CC1 + C (methane) -> C=C(C)Oc1ccccc1 + C1CC1 (cyclopropane); broken C-C in C=C(Oc1ccccc1)C1CC1 110.8, C-H in C (methane) 104.7; formed C-C in C=C(C)Oc1ccccc1 101.7, C-H in C1CC1 (cyclopropane) 108.7; ΔH 215.5 - 210.4 = 5.1 kcal/mol

C=C(c1ccc(Cl)cc1)C1CC1 + CCl (chloromethane) -> Cc1ccc(Cl)cc1 + C=C(Cl)C1CC1; broken C-C in C=C(c1ccc(Cl)cc1)C1CC1 112.2, C-Cl in CCl (chloromethane) 83.6; formed C-C in Cc1ccc(Cl)cc1 103.9, C-Cl in C=C(Cl)C1CC1 92.7; ΔH 195.8 - 196.6 = -0.8 kcal/mol